Bonds broken and formed, computed (isolated molecules, 298.15 K, bond dissociation enthalpies in kcal/mol, from a machine-learned potential, ±0.6 kcal/mol):

Nc1ccc(C(N)CCO)cc1 + chlorine, ClCl -> Nc1ccc(C(Cl)CCO)cc1 + NCl; broken C-N in Nc1ccc(C(N)CCO)cc1 75.1, Cl-Cl in chlorine, ClCl 57.8; formed C-Cl in Nc1ccc(C(Cl)CCO)cc1 72.1, N-Cl in NCl 61.3; ΔH 132.9 - 133.4 = -0.5 kcal/mol